Enthalpies of homolysis (calculated, gas phase, 298.15 K, ±2 kJ/mol)

CSc1nc2ccc(NC(C)=O)cc2[nH]1

bond,radicals formed,enthalpy of homolysis (kJ/mol)
C-S,methyl radical ([CH3]) + CC(=O)Nc1ccc2nc([S])[nH]c2c1,276.2
C-N,CSc1nc2ccc([NH])cc2[nH]1 + acetyl radical (C[C]=O),340.9
C-C,CSc1nc2ccc(N[C]=O)cc2[nH]1 + methyl radical ([CH3]),367.8
N-H,CSC1=Nc2ccc(NC(C)=O)cc2[N]1 + hydrogen atom ([H]),385.6
C-S,C[S] + CC(=O)Nc1ccc2n[c][nH]c2c1,385.6
N-H,CSc1nc2ccc([N]C(C)=O)cc2[nH]1 + hydrogen atom ([H]),392.2
C-H,[CH2]Sc1nc2ccc(NC(C)=O)cc2[nH]1 + hydrogen atom ([H]),400.9
C-H,[CH2]C(=O)Nc1ccc2nc(SC)[nH]c2c1 + hydrogen atom ([H]),408.8
C-N,CSc1nc2cc[c]cc2[nH]1 + CC([NH])=O,462.1
C-H,CSc1nc2c[c]c(NC(C)=O)cc2[nH]1 + hydrogen atom ([H]),474.1
C-H,CSc1nc2ccc(NC(C)=O)[c]c2[nH]1 + hydrogen atom ([H]),477.4
C-H,CSc1nc2[c]cc(NC(C)=O)cc2[nH]1 + hydrogen atom ([H]),479.5

CSc1nc2ccc(OC(C)=O)cc2[nH]1

bond,radicals formed,enthalpy of homolysis (kJ/mol)
C-S,methyl radical ([CH3]) + CC(=O)Oc1ccc2nc([S])[nH]c2c1,281.2
C-O,CSc1nc2ccc([O])cc2[nH]1 + acetyl radical (C[C]=O),301.4
C-S,C[S] + CC(=O)Oc1ccc2n[c][nH]c2c1,386.1
N-H,CSC1=Nc2ccc(OC(C)=O)cc2[N]1 + hydrogen atom ([H]),387.0
C-C,CSc1nc2ccc(O[C]=O)cc2[nH]1 + methyl radical ([CH3]),389.0
C-H,[CH2]Sc1nc2ccc(OC(C)=O)cc2[nH]1 + hydrogen atom ([H]),401.4
C-H,[CH2]C(=O)Oc1ccc2nc(SC)[nH]c2c1 + hydrogen atom ([H]),411.9
C-O,CSc1nc2cc[c]cc2[nH]1 + CC([O])=O,418.2
C-H,CSc1nc2ccc(OC(C)=O)[c]c2[nH]1 + hydrogen atom ([H]),476.6
C-H,CSc1nc2[c]cc(OC(C)=O)cc2[nH]1 + hydrogen atom ([H]),480.3
C-H,CSc1nc2c[c]c(OC(C)=O)cc2[nH]1 + hydrogen atom ([H]),480.9

CSc1nc2ccc([N+](=O)[O-])cc2[nH]1

bond,radicals formed,enthalpy of homolysis (kJ/mol)
C-S,methyl radical ([CH3]) + O=[N+]([O-])c1ccc2nc([S])[nH]c2c1,293.9
C-N,CSc1nc2cc[c]cc2[nH]1 + O=[N+][O-],314.5
C-S,C[S] + O=[N+]([O-])c1ccc2n[c][nH]c2c1,390.2
N-H,CSC1=Nc2ccc([N+](=O)[O-])cc2[N]1 + hydrogen atom ([H]),400.0
C-H,[CH2]Sc1nc2ccc([N+](=O)[O-])cc2[nH]1 + hydrogen atom ([H]),403.2
C-H,CSc1nc2[c]cc([N+](=O)[O-])cc2[nH]1 + hydrogen atom ([H]),482.4
C-H,CSc1nc2c[c]c([N+](=O)[O-])cc2[nH]1 + hydrogen atom ([H]),484.0
C-H,CSc1nc2ccc([N+](=O)[O-])[c]c2[nH]1 + hydrogen atom ([H]),486.4

CSc1nc2ccccc2[nH]1

bond,radicals formed,enthalpy of homolysis (kJ/mol)
C-S,methyl radical ([CH3]) + [S]c1nc2ccccc2[nH]1,282.7
C-S,C[S] + [c]1nc2ccccc2[nH]1,385.6
N-H,CSC1=Nc2ccccc2[N]1 + hydrogen atom ([H]),389.8
C-H,[CH2]Sc1nc2ccccc2[nH]1 + hydrogen atom ([H]),401.3
C-H,CSc1nc2c[c]ccc2[nH]1 + hydrogen atom ([H]),473.0
C-H,CSc1nc2cc[c]cc2[nH]1 + hydrogen atom ([H]),473.4
C-H,CSc1nc2ccc[c]c2[nH]1 + hydrogen atom ([H]),474.9
C-H,CSc1nc2[c]cccc2[nH]1 + hydrogen atom ([H]),478.9

Cc1ccc2nc(C#N)[nH]c2c1

bond,radicals formed,enthalpy of homolysis (kJ/mol)
C-H,[CH2]c1ccc2nc(C#N)[nH]c2c1 + hydrogen atom ([H]),373.0
N-H,Cc1ccc2c(c1)[N]C(C#N)=N2 + hydrogen atom ([H]),417.8
C-C,methyl radical ([CH3]) + N#Cc1nc2cc[c]cc2[nH]1,434.9
C-H,Cc1[c]cc2nc(C#N)[nH]c2c1 + hydrogen atom ([H]),473.6
C-H,Cc1[c]c2[nH]c(C#N)nc2cc1 + hydrogen atom ([H]),477.0
C-H,Cc1c[c]c2nc(C#N)[nH]c2c1 + hydrogen atom ([H]),480.8
C-C,Cc1ccc2n[c][nH]c2c1 + [C]#N,557.1

Cc1ccc2nc(C(=O)O)[nH]c2c1

bond,radicals formed,enthalpy of homolysis (kJ/mol)
C-H,[CH2]c1ccc2nc(C(=O)O)[nH]c2c1 + hydrogen atom ([H]),382.8
C-C,methyl radical ([CH3]) + O=C(O)c1nc2cc[c]cc2[nH]1,434.8
N-H,Cc1ccc2c(c1)[N]C(C(=O)O)=N2 + hydrogen atom ([H]),441.6
C-C,Cc1ccc2n[c][nH]c2c1 + O=[C]O,467.4
C-O,Cc1ccc2nc([C]=O)[nH]c2c1 + hydroxyl radical ([OH]),472.4
C-H,Cc1[c]cc2nc(C(=O)O)[nH]c2c1 + hydrogen atom ([H]),473.4
C-H,Cc1[c]c2[nH]c(C(=O)O)nc2cc1 + hydrogen atom ([H]),477.5
O-H,Cc1ccc2nc(C([O])=O)[nH]c2c1 + hydrogen atom ([H]),477.7
C-H,Cc1c[c]c2nc(C(=O)O)[nH]c2c1 + hydrogen atom ([H]),479.9

Cc1ccc2nc(C(N)=O)[nH]c2c1

bond,radicals formed,enthalpy of homolysis (kJ/mol)
C-H,[CH2]c1ccc2nc(C(N)=O)[nH]c2c1 + hydrogen atom ([H]),372.7
C-C,methyl radical ([CH3]) + NC(=O)c1nc2cc[c]cc2[nH]1,433.6
N-H,Cc1ccc2c(c1)[N]C(C(N)=O)=N2 + hydrogen atom ([H]),439.6
C-N,Cc1ccc2nc([C]=O)[nH]c2c1 + amino radical ([NH2]),444.9
C-C,Cc1ccc2n[c][nH]c2c1 + N[C]=O,461.8
C-H,Cc1[c]cc2nc(C(N)=O)[nH]c2c1 + hydrogen atom ([H]),472.7
C-H,Cc1[c]c2[nH]c(C(N)=O)nc2cc1 + hydrogen atom ([H]),476.9
C-H,Cc1c[c]c2nc(C(N)=O)[nH]c2c1 + hydrogen atom ([H]),478.8
N-H,Cc1ccc2nc(C([NH])=O)[nH]c2c1 + hydrogen atom ([H]),486.0

Cc1ccc2nc(C=O)[nH]c2c1

bond,radicals formed,enthalpy of homolysis (kJ/mol)
C-H,[CH2]c1ccc2nc(C=O)[nH]c2c1 + hydrogen atom ([H]),371.1
C-H,Cc1ccc2nc([C]=O)[nH]c2c1 + hydrogen atom ([H]),395.6
N-H,Cc1ccc2c(c1)[N]C(C=O)=N2 + hydrogen atom ([H]),432.5
C-C,methyl radical ([CH3]) + O=Cc1nc2cc[c]cc2[nH]1,434.1
C-C,Cc1ccc2n[c][nH]c2c1 + formyl radical ([CH]=O),435.8
C-H,Cc1[c]cc2nc(C=O)[nH]c2c1 + hydrogen atom ([H]),473.0
C-H,Cc1[c]c2[nH]c(C=O)nc2cc1 + hydrogen atom ([H]),476.7
C-H,Cc1c[c]c2nc(C=O)[nH]c2c1 + hydrogen atom ([H]),479.7